Tautomers (calculated, gas phase, 298.15 K, ±0.4 to 0.9 kcal/mol)

{"tautomer_a": "CC(=O)NCOC(=O)C(O)C1CC1", "tautomer_b": "C=C(O)NCOC(O)C(=O)C1CC1", "delta_h_a_to_b_kcal_per_mol": 36.1, "delta_g_a_to_b_kcal_per_mol": 36.4, "b_at_equilibrium": "<1"}
{"tautomer_a": "CC(=O)NCOC(=O)C(O)C1CC1", "tautomer_b": "C=C(O)NCOC(=O)C(O)C1CC1", "delta_h_a_to_b_kcal_per_mol": 23.0, "delta_g_a_to_b_kcal_per_mol": 24.0, "b_at_equilibrium": "<1"}
{"tautomer_a": "CC(=O)NCOC(=O)C(O)C1CC1", "tautomer_b": "CC(O)=NCOC(=O)C(O)C1CC1", "delta_h_a_to_b_kcal_per_mol": 15.0, "delta_g_a_to_b_kcal_per_mol": 16.2, "b_at_equilibrium": "<1"}
{"tautomer_a": "CC(=O)NCOC(=O)C(O)C1CC1", "tautomer_b": "CC(O)=NCOC(O)C(=O)C1CC1", "delta_h_a_to_b_kcal_per_mol": 24.2, "delta_g_a_to_b_kcal_per_mol": 24.4, "b_at_equilibrium": "<1"}
{"tautomer_a": "O=C(O)C(Br)C(=O)O", "tautomer_b": "O=C(O)C(Br)=C(O)O", "delta_h_a_to_b_kcal_per_mol": 6.2, "delta_g_a_to_b_kcal_per_mol": 6.9, "b_at_equilibrium": "<1"}
{"tautomer_a": "NC(Cl)n1cnc(NC(=O)N(C(F)F)C2CCS2)c1O", "tautomer_b": "NC(Cl)n1cnc(N=C(O)N(C(F)F)C2CCS2)c1O", "delta_h_a_to_b_kcal_per_mol": 15.4, "delta_g_a_to_b_kcal_per_mol": 15.5, "b_at_equilibrium": "<1"}
{"tautomer_a": "CC(C)c1cccc(C(=O)OC[N+](=O)[O-])c1", "tautomer_b": "CC(C)c1cccc(C(=O)OC=[N+]([O-])O)c1", "delta_h_a_to_b_kcal_per_mol": 15.7, "delta_g_a_to_b_kcal_per_mol": 14.9, "b_at_equilibrium": "<1"}
{"tautomer_a": "CC(=O)c1ccccc1-c1ccccc1", "tautomer_b": "C=C(O)c1ccccc1-c1ccccc1", "delta_h_a_to_b_kcal_per_mol": 11.3, "delta_g_a_to_b_kcal_per_mol": 11.8, "b_at_equilibrium": "<1"}
{"tautomer_a": "CCc1cccc(C=CCC(C)=O)c1", "tautomer_b": "CCc1cccc(CC=CC(C)=O)c1", "delta_h_a_to_b_kcal_per_mol": 0.3, "delta_g_a_to_b_kcal_per_mol": 0.8, "b_at_equilibrium": 21}
{"tautomer_a": "CCc1cccc(C=CCC(C)=O)c1", "tautomer_b": "CCc1cccc(C=CC=C(C)O)c1", "delta_h_a_to_b_kcal_per_mol": 4.9, "delta_g_a_to_b_kcal_per_mol": 5.3, "b_at_equilibrium": "<1"}
{"tautomer_a": "CCc1cccc(C=CCC(C)=O)c1", "tautomer_b": "C=C(O)CC=Cc1cccc(CC)c1", "delta_h_a_to_b_kcal_per_mol": 11.3, "delta_g_a_to_b_kcal_per_mol": 11.9, "b_at_equilibrium": "<1"}
{"tautomer_a": "CCc1cccc(C=CCC(C)=O)c1", "tautomer_b": "C=C(O)C=CCc1cccc(CC)c1", "delta_h_a_to_b_kcal_per_mol": 11.0, "delta_g_a_to_b_kcal_per_mol": 11.9, "b_at_equilibrium": "<1"}
{"tautomer_a": "O=[N+]([O-])C1CC(NS(=O)(=O)c2ncncc2F)CCS1", "tautomer_b": "O=S(=O)(NC1CCSC(=[N+]([O-])O)C1)c1ncncc1F", "delta_h_a_to_b_kcal_per_mol": 11.6, "delta_g_a_to_b_kcal_per_mol": 10.6, "b_at_equilibrium": "<1"}
{"tautomer_a": "Nc1cccc(Cc2ccccc2)n1", "tautomer_b": "N=C1CC=CC(Cc2ccccc2)=N1", "delta_h_a_to_b_kcal_per_mol": 26.2, "delta_g_a_to_b_kcal_per_mol": 25.8, "b_at_equilibrium": "<1"}
{"tautomer_a": "Nc1cccc(Cc2ccccc2)n1", "tautomer_b": "N=C1CC=CC(=Cc2ccccc2)N1", "delta_h_a_to_b_kcal_per_mol": 21.1, "delta_g_a_to_b_kcal_per_mol": 20.6, "b_at_equilibrium": "<1"}
{"tautomer_a": "Nc1cccc(Cc2ccccc2)n1", "tautomer_b": "N=c1cccc(Cc2ccccc2)[nH]1", "delta_h_a_to_b_kcal_per_mol": 13.0, "delta_g_a_to_b_kcal_per_mol": 13.0, "b_at_equilibrium": "<1"}
{"tautomer_a": "Nc1cccc(Cc2ccccc2)n1", "tautomer_b": "NC1=CC=CC(=Cc2ccccc2)N1", "delta_h_a_to_b_kcal_per_mol": 21.4, "delta_g_a_to_b_kcal_per_mol": 21.3, "b_at_equilibrium": "<1"}